Electron affinities of radicals, computed (isolated molecules, 298.15 K, ±1.8 kJ/mol)

radical: anion | electron affinity (kJ/mol)
NC(CCl)C([O])=O: NC(CCl)C(=O)[O-] | 375.6